Reaction enthalpies from bond strengths, calculated (isolated molecules, 298.15 K, bond dissociation enthalpies in kJ/mol, ±3 kJ/mol):

COc1ccc(C(=O)CCC=O)cc1 + ClCl → Cl + COc1ccc(C(=O)CC(Cl)C=O)cc1; broken H-C in COc1ccc(C(=O)CCC=O)cc1 383, Cl-Cl in ClCl 242; formed H-Cl in Cl 431, C-Cl in COc1ccc(C(=O)CC(Cl)C=O)cc1 309; ΔH 625 - 740 = -115 kJ/mol